# Calculated enthalpies of isomers (isolated molecules, 298.15 K)

## C10H16O2 (±0.9 kJ/mol)

| isomer | relative enthalpy (kJ/mol) |
| --- | --- |
| CC[C@H]1C[C@@H](C(C)=O)CCC1=O | 0 |
| CC[C@H]1C[C@H](C(C)=O)CCC1=O | 1 |

## C13H22O (±1 kJ/mol)

| isomer | relative enthalpy (kJ/mol) |
| --- | --- |
| C=C[C@H](OC/C=C/C(C)(C)C)C1CC1 | 0 |
| C=C[C@H](OC/C=C\C(C)(C)C)C1CC1 | 18 |

## C8H14BrNS (±2 kJ/mol)

| isomer | relative enthalpy (kJ/mol) |
| --- | --- |
| Br[C@H]1CC[C@H]2CCSC[C@@H]2N1 | 0 |
| Br[C@H]1NCC[C@@H]2CCCS[C@H]21 | 15 |
| C[C@H]1[C@H]2NCS[C@H]2CC[C@H]1Br | 29 |
| Br[C@]12CNCCC[C@@H]1CCS2 | 59 |

## C12H15N3O (±3 kJ/mol)

| isomer | relative enthalpy (kJ/mol) |
| --- | --- |
| CC(=O)c1c2c(nc3c1NCNC3)CCC2 | 0 |
| C=C[C@H](N/C=C/c1ccc(N)cc1)C(N)=O | 46 |
| C(#C[C@H]1CCC[C@H]2CCN[C@H]21)c1ncno1 | 278 |
| C#Cc1cc(N(C)C)c(NN)cc1C(C)=O | 289 |

## C16H22Si (±3 kJ/mol)

| isomer | relative enthalpy (kJ/mol) |
| --- | --- |
| Cc1cc([C@H](C)[Si](C)(C)C)c2ccccc2c1 | 0 |
| Cc1ccc([C@@H]2C=C[C@@H]([Si](C)(C)C)C=C2)cc1 | 109 |
| C[Si](C)(C)/C=C/C=C/C=C/Cc1ccccc1 | 173 |

## C11H15N3O3 (±1.1 kJ/mol)

| isomer | relative enthalpy (kJ/mol) |
| --- | --- |
| O=C(O[C@H]1CO[C@H]2CCC[C@H]2C1)n1cnnc1 | 0 |
| O=C(O[C@H]1CO[C@@H]2CCC[C@@H]2C1)n1cnnc1 | 1 |
| O=C(O[C@H]1CO[C@H]2CCC[C@@H]2C1)n1cnnc1 | 6 |
| O=C(O[C@H]1CO[C@@H]2CCC[C@H]2C1)n1cnnc1 | 9 |